Bond dissociation enthalpy by substituent (calculated, gas phase, 298.15 K, from a machine-learned potential, ±2 kJ/mol)

| substituent | molecule | product | bond dissociation enthalpy (kJ/mol) |
| --- | --- | --- | --- |
| acetamido | CC(=O)Nc1cccc(C(=O)NCC(=O)O)c1 | CC(=O)Nc1c[c]ccc1 + O=[C]NCC(=O)O | 426.0 |
| cyano | N#Cc1cccc(C(=O)NCC(=O)O)c1 | N#Cc1c[c]ccc1 + O=[C]NCC(=O)O | 426.9 |
| formyl | O=Cc1cccc(C(=O)NCC(=O)O)c1 | O=Cc1c[c]ccc1 + O=[C]NCC(=O)O | 427.2 |
| H | O=C(O)CNC(=O)c1ccccc1 | O=[C]NCC(=O)O + [c]1ccccc1 | 427.4 |
| ethynyl | C#Cc1cccc(C(=O)NCC(=O)O)c1 | C#Cc1c[c]ccc1 + O=[C]NCC(=O)O | 427.5 |
| methylsulfonyl | CS(=O)(=O)c1cccc(C(=O)NCC(=O)O)c1 | CS(=O)(=O)c1c[c]ccc1 + O=[C]NCC(=O)O | 427.6 |
| nitro | O=C(O)CNC(=O)c1cccc([N+](=O)[O-])c1 | O=[C]NCC(=O)O + O=[N+]([O-])c1c[c]ccc1 | 427.7 |
| mercapto | O=C(O)CNC(=O)c1cccc(S)c1 | O=[C]NCC(=O)O + Sc1c[c]ccc1 | 427.7 |
| vinyl | C=Cc1cccc(C(=O)NCC(=O)O)c1 | C=Cc1c[c]ccc1 + O=[C]NCC(=O)O | 427.8 |
| isopropyl | CC(C)c1cccc(C(=O)NCC(=O)O)c1 | CC(C)c1c[c]ccc1 + O=[C]NCC(=O)O | 427.8 |
| hydroxymethyl | O=C(O)CNC(=O)c1cccc(CO)c1 | O=[C]NCC(=O)O + OCc1c[c]ccc1 | 427.8 |
| cyclopropyl | O=C(O)CNC(=O)c1cccc(C2CC2)c1 | O=[C]NCC(=O)O + [c]1cccc(C2CC2)c1 | 428.0 |
| acetoxy | CC(=O)Oc1cccc(C(=O)NCC(=O)O)c1 | CC(=O)Oc1c[c]ccc1 + O=[C]NCC(=O)O | 428.3 |
| acetyl | CC(=O)c1cccc(C(=O)NCC(=O)O)c1 | CC(=O)c1c[c]ccc1 + O=[C]NCC(=O)O | 428.4 |
| tert-butyl | CC(C)(C)c1cccc(C(=O)NCC(=O)O)c1 | CC(C)(C)c1c[c]ccc1 + O=[C]NCC(=O)O | 428.6 |
| methylthio | CSc1cccc(C(=O)NCC(=O)O)c1 | CSc1c[c]ccc1 + O=[C]NCC(=O)O | 428.9 |
| dimethylamino | CN(C)c1cccc(C(=O)NCC(=O)O)c1 | CN(C)c1c[c]ccc1 + O=[C]NCC(=O)O | 429.4 |
| methoxy | COc1cccc(C(=O)NCC(=O)O)c1 | COc1c[c]ccc1 + O=[C]NCC(=O)O | 429.6 |
| hydroxy | O=C(O)CNC(=O)c1cccc(O)c1 | O=[C]NCC(=O)O + Oc1c[c]ccc1 | 429.7 |
| carbamoyl | NC(=O)c1cccc(C(=O)NCC(=O)O)c1 | NC(=O)c1c[c]ccc1 + O=[C]NCC(=O)O | 429.8 |

| substituent | molecule | product | bond dissociation enthalpy (kJ/mol) |
| --- | --- | --- | --- |
| 2-thienyl | CC(=O)CC(=O)CC(O)c1cccs1 | CC(=O)CC(=O)C[C](O)c1cccs1 + [H] | 335.8 |
| phenyl | CC(=O)CC(=O)CC(O)c1ccccc1 | CC(=O)CC(=O)C[C](O)c1ccccc1 + [H] | 342.8 |
| 4-fluorophenyl | CC(=O)CC(=O)CC(O)c1ccc(F)cc1 | CC(=O)CC(=O)C[C](O)c1ccc(F)cc1 + [H] | 350.9 |
| fluoromethyl | CC(=O)CC(=O)CC(O)CF | CC(=O)CC(=O)C[C](O)CF + [H] | 379.0 |
| H | CC(=O)CC(=O)CCO | CC(=O)CC(=O)C[CH]O + [H] | 396.5 |
| trifluoromethyl | CC(=O)CC(=O)CC(O)C(F)(F)F | CC(=O)CC(=O)C[C](O)C(F)(F)F + [H] | 397.6 |

| substituent | molecule | product | bond dissociation enthalpy (kJ/mol) |
| --- | --- | --- | --- |
| dimethylphosphino | CP(C)C(CO)Cc1cccs1 | CP(C)C(C[O])Cc1cccs1 + [H] | 435.6 |
| isopropyl | CC(C)C(CO)Cc1cccs1 | CC(C)C(C[O])Cc1cccs1 + [H] | 436.8 |
| H | OCCCc1cccs1 | [O]CCCc1cccs1 + [H] | 438.7 |
| 4-methylphenyl | Cc1ccc(C(CO)Cc2cccs2)cc1 | Cc1ccc(C(C[O])Cc2cccs2)cc1 + [H] | 441.1 |
| cyclobutyl | OCC(Cc1cccs1)C1CCC1 | [O]CC(Cc1cccs1)C1CCC1 + [H] | 441.6 |
| acetyl | CC(=O)C(CO)Cc1cccs1 | CC(=O)C(C[O])Cc1cccs1 + [H] | 446.4 |